**Calculated conformers of NC[C@H]1CC[C@H](C=O)[C@H](CO)C1 (isolated molecules, atoms numbered as in the SMILES, hydrogens last, ±0.1 kcal/mol)**

conformer	shape	energy above the lowest (kcal/mol)
1	H13-N1-C2-C3 70°; N1-C2-C3-C4 61°; C5-C6-C7-O8 -123°; C6-C9-C10-O11 97°; C9-C10-O11-H27 -58°; C2 on C3 equatorial; C7 on C6 equatorial; C10 on C9 axial; hydrogen bond O11-H···O8 1.92 Å	0.00
2	H13-N1-C2-C3 -61°; N1-C2-C3-C4 62°; C5-C6-C7-O8 3°; C6-C9-C10-O11 67°; C9-C10-O11-H27 -160°; C2 on C3 equatorial; C7 on C6 equatorial; C10 on C9 axial	0.58
3	H13-N1-C2-C3 70°; N1-C2-C3-C4 63°; C5-C6-C7-O8 3°; C6-C9-C10-O11 69°; C9-C10-O11-H27 -156°; C2 on C3 equatorial; C7 on C6 equatorial; C10 on C9 axial	0.62
4	H13-N1-C2-C3 -70°; N1-C2-C3-C4 174°; C5-C6-C7-O8 -157°; C6-C9-C10-O11 45°; C9-C10-O11-H27 49°; C2 on C3 equatorial; C7 on C6 equatorial; C10 on C9 axial; hydrogen bond O11-H···O8 2.19 Å	0.99
5	H13-N1-C2-C3 70°; N1-C2-C3-C4 172°; C5-C6-C7-O8 1°; C6-C9-C10-O11 173°; C9-C10-O11-H27 174°; C2 on C3 equatorial; C7 on C6 equatorial; C10 on C9 axial	1.17